**Enthalpies of isomers (computed, isolated molecules, 298.15 K)**

C5H10ClNOS (±0.19 kcal/mol):

| isomer | relative enthalpy (kcal/mol) |
| --- | --- |
| C/N=C(\CCCl)[S@](C)=O | 0.0 |
| C/N=C(/CCCl)[S@](C)=O | 0.8 |

C7H12FNO (±0.5 kcal/mol):

| isomer | relative enthalpy (kcal/mol) |
| --- | --- |
| CC(=O)N[C@H]1CC[C@@H](F)C1 | 0.0 |
| CC(C)(C)[C@H]1NC(=O)[C@@H]1F | 21.1 |
| C=CCC(=O)N(C)CCF | 28.9 |
| CN(CF)C(=O)CC1CC1 | 31.8 |
| C=C(C)C/C(=N\CF)OC | 40.4 |
| C=C(C)C/N=C(\CF)OC | 47.5 |
| C=C[C@H](N/C=C/CF)OC | 58.2 |
| C=C[C@H](CF)N/C=C\OC | 62.5 |

C5H7NO (±0.17 kcal/mol):

| isomer | relative enthalpy (kcal/mol) |
| --- | --- |
| C#CC/C=[N+](/C)[O-] | 0.0 |
| C#CC/C=[N+](\C)[O-] | 5.9 |

C8H8O3 (±0.5 kcal/mol):

| isomer | relative enthalpy (kcal/mol) |
| --- | --- |
| O=C(O)Cc1ccc(O)cc1 | 0.0 |
| O=C(O)c1cccc(CO)c1 | 2.6 |
| COc1ccc(C(=O)O)cc1 | 7.5 |

C6H8ClFO (±0.19 kcal/mol):

| isomer | relative enthalpy (kcal/mol) |
| --- | --- |
| C=C(CCl)CO/C=C\F | 0.0 |
| C=C(CCl)CO/C=C/F | 0.3 |

C10H10F3NO (±0.2 kcal/mol):

| isomer | relative enthalpy (kcal/mol) |
| --- | --- |
| COc1ccc([C@H]2N[C@@H]2C(F)(F)F)cc1 | 0.0 |
| COc1ccc([C@H]2N[C@H]2C(F)(F)F)cc1 | 2.4 |

C8H11ClN4O (±0.2 kcal/mol):

| isomer | relative enthalpy (kcal/mol) |
| --- | --- |
| O/N=C/[C@]1(Cl)CCc2c[nH]nc2NC1 | 0.0 |
| O/N=C\[C@]1(Cl)CCc2c[nH]nc2NC1 | 2.4 |

C11H8N4O4S (±0.9 kcal/mol):

| isomer | relative enthalpy (kcal/mol) |
| --- | --- |
| N#Cc1n[nH]c(O[C@H](C(=O)SCC=O)c2ccco2)n1 | 0.0 |
| O=Cc1cccc([N+](=O)[O-])c1NC(=O)Nc1cscn1 | 4.4 |
| CS(=O)(=O)c1ccc2nnn(C(=O)c3ccno3)c2c1 | 17.2 |